Calculated conformers of NCC(=O)Nc1cccc(O)c1[N+](=O)[O-] (gas phase, atoms numbered as in the SMILES, hydrogens last, from a machine-learned potential, ±0.4 kJ/mol):

conformer: shape | energy above the lowest (kJ/mol)
1: H16-N1-C2-C3 -92°; N1-C2-C3-O4 168°; C2-C3-N5-C6 -178°; C3-N5-C6-C7 -7°; C9-C10-O11-H24 175°; hydrogen bond N5-H···N1 2.09 Å; hydrogen bond N5-H···O14 1.85 Å; hydrogen bond O11-H···O15 1.66 Å | 0.0
2: H16-N1-C2-C3 59°; N1-C2-C3-O4 0°; C2-C3-N5-C6 -179°; C3-N5-C6-C7 -1°; C9-C10-O11-H24 -180°; hydrogen bond N5-H···O15 1.78 Å; hydrogen bond O11-H···O14 1.66 Å | 6.2
3: H16-N1-C2-C3 156°; N1-C2-C3-O4 -28°; C2-C3-N5-C6 176°; C3-N5-C6-C7 -2°; C9-C10-O11-H24 179°; hydrogen bond N5-H···O15 1.78 Å; hydrogen bond O11-H···O14 1.66 Å | 10.4